Electron affinities of radicals, calculated (isolated molecules, 298.15 K, machine-learned potential, ±2 kJ/mol):

radical: anion; electron affinity (kJ/mol)
[CH2]C(=O)ON1CC1Oc1ccccc1: [CH2-]C(=O)ON1CC1Oc1ccccc1; 210.3